Reaction energies, computed (isolated molecules, 298.15 K, from a machine-learned potential, ±2 kJ/mol)

reaction	type	heat of reaction (kJ/mol)	ΔG (kJ/mol)
C=CN(C)CCN + chlorine, ClCl -> C=CN(C)CC(N)Cl + hydrogen chloride, Cl	chlorination of a saturated carbon	-148	-146